## Computed enthalpies of isomers (gas phase, 298.15 K)

### C11H10F3NS (±0.011 eV)

isomer: ΔH relative to the lowest isomer listed (eV)
- CS/C=C\C=N/c1ccc(C(F)(F)F)cc1: 0.131
- CS/C=C\C=N\c1ccc(C(F)(F)F)cc1: 0.033
- CS/C=C/C=N/c1ccc(C(F)(F)F)cc1: 0.007
- CS/C=C/C=N\c1ccc(C(F)(F)F)cc1: 0.000

### CH5BO (±0.007 eV)

- BCO: 2.564
- CBO: 0.000

### C4H8N2O2SSi (±0.02 eV)

- CS(=O)(=O)c1cc([SiH3])n[nH]1: 0.012
- CS(=O)(=O)c1cc([SiH3])[nH]n1: 0.000